**Calculated bond dissociation enthalpy by substituent (isolated molecules, 298.15 K, machine-learned potential, ±0.6 kcal/mol)**

substituent: molecule; product; bond dissociation enthalpy (kcal/mol)
amino: NC(CO)NC(=O)c1ccccc1; NC(CO)[N]C(=O)c1ccccc1 + [H]; 106.2
trifluoromethyl: O=C(NC(CO)C(F)(F)F)c1ccccc1; O=C([N]C(CO)C(F)(F)F)c1ccccc1 + [H]; 107.1
bromo: O=C(NC(Br)CO)c1ccccc1; O=C([N]C(Br)CO)c1ccccc1 + [H]; 108.6
methoxy: COC(CO)NC(=O)c1ccccc1; COC(CO)[N]C(=O)c1ccccc1 + [H]; 108.8
carboxy: O=C(NC(CO)C(=O)O)c1ccccc1; O=C([N]C(CO)C(=O)O)c1ccccc1 + [H]; 110.6

methylsulfonyl: CS(=O)(=O)CC(=O)COS(C)(=O)=O; CS(=O)(=O)CC(=O)[CH]OS(C)(=O)=O + [H]; 87.4
acetoxy: CC(=O)OCC(=O)COS(C)(=O)=O; CC(=O)OCC(=O)[CH]OS(C)(=O)=O + [H]; 91.2
methoxycarbonyl: COC(=O)CC(=O)COS(C)(=O)=O; COC(=O)CC(=O)[CH]OS(C)(=O)=O + [H]; 91.6
H: CC(=O)COS(C)(=O)=O; CC(=O)[CH]OS(C)(=O)=O + [H]; 92.8
methyl: CCC(=O)COS(C)(=O)=O; CCC(=O)[CH]OS(C)(=O)=O + [H]; 93.0

fluoro: FN1CCNCC1; FN1C[CH]NCC1 + [H]; 91.8
amino: NN1CCNCC1; NN1C[CH]NCC1 + [H]; 92.7
carbamoyl: NC(=O)N1CCNCC1; NC(=O)N1C[CH]NCC1 + [H]; 92.7
benzyl: c1ccc(CN2CCNCC2)cc1; [CH]1CN(Cc2ccccc2)CCN1 + [H]; 92.8
chloro: ClN1CCNCC1; ClN1C[CH]NCC1 + [H]; 93.6